Conformers, calculated (gas phase, atoms numbered as in the SMILES, hydrogens last, ±0.4 kJ/mol)

C=C[C@H]1C[C@@H]1/C=C/c1ccc(C)cc1:

conformer	shape	relative energy (kJ/mol)
1	C1-C2-C3-C4 18°; C4-C5-C6-C7 150°; C6-C7-C8-C9 12°	0.0
2	C1-C2-C3-C4 15°; C4-C5-C6-C7 -92°; C6-C7-C8-C9 161°	6.2
3	C1-C2-C3-C4 -94°; C4-C5-C6-C7 -96°; C6-C7-C8-C9 168°	6.8
4	C1-C2-C3-C4 -88°; C4-C5-C6-C7 16°; C6-C7-C8-C9 -17°	6.9
5	C1-C2-C3-C4 14°; C4-C5-C6-C7 -41°; C6-C7-C8-C9 -11°	7.0

C=C[C@H]1C[C@H]1/C=C/c1ccc(OC)cc1:

conformer	shape	relative energy (kJ/mol)
1	C1-C2-C3-C4 150°; C4-C5-C6-C7 -149°; C6-C7-C8-C9 -166°; C10-C11-O12-C13 -179°	0.0
2	C1-C2-C3-C4 21°; C4-C5-C6-C7 -145°; C6-C7-C8-C9 -172°; C10-C11-O12-C13 0°	0.2
3	C1-C2-C3-C4 144°; C4-C5-C6-C7 -21°; C6-C7-C8-C9 -7°; C10-C11-O12-C13 -180°	0.2
4	C1-C2-C3-C4 -116°; C4-C5-C6-C7 -147°; C6-C7-C8-C9 4°; C10-C11-O12-C13 179°	5.6

C=C[C@H]1C[C@H]1/C=C\c1ccc(OC)cc1:

conformer	shape	relative energy (kJ/mol)
1	C1-C2-C3-C4 147°; C4-C5-C6-C7 -172°; C6-C7-C8-C9 145°; C10-C11-O12-C13 180°	0.0
2	C1-C2-C3-C4 148°; C4-C5-C6-C7 -172°; C6-C7-C8-C9 -37°; C10-C11-O12-C13 179°	0.1
3	C1-C2-C3-C4 17°; C4-C5-C6-C7 -127°; C6-C7-C8-C9 -146°; C10-C11-O12-C13 180°	3.5
4	C1-C2-C3-C4 147°; C4-C5-C6-C7 -46°; C6-C7-C8-C9 147°; C10-C11-O12-C13 180°	4.0
5	C1-C2-C3-C4 23°; C4-C5-C6-C7 -161°; C6-C7-C8-C9 145°; C10-C11-O12-C13 0°	4.1